## Reaction enthalpies from bond strengths, computed (isolated molecules, 298.15 K, bond dissociation enthalpies in kcal/mol, ±0.6 kcal/mol)

[N-]=[N+]=NC(=O)CCC1CC1 + chlorine (ClCl) -> [N-]=[N+]=NC(=O)CC(Cl)C1CC1 + hydrogen chloride (Cl)
Broken: C-H in [N-]=[N+]=NC(=O)CCC1CC1 97.5, Cl-Cl in chlorine (ClCl) 57.8
Formed: C-Cl in [N-]=[N+]=NC(=O)CC(Cl)C1CC1 82.7, H-Cl in hydrogen chloride (Cl) 103.0
ΔH = 155.3 - 185.7 = -30.4 kcal/mol

NC(=O)c1ccc(C(O)Cc2nnon2)cc1 + hydrogen bromide (Br) -> Brc1nnon1 + CC(O)c1ccc(C(N)=O)cc1
Broken: C-C in NC(=O)c1ccc(C(O)Cc2nnon2)cc1 118.4, Br-H in hydrogen bromide (Br) 87.2
Formed: C-Br in Brc1nnon1 85.9, C-H in CC(O)c1ccc(C(N)=O)cc1 103.1
ΔH = 205.6 - 189.0 = 16.6 kcal/mol

CN(C)CC(=O)CC(O)OC(F)(F)F + ammonia (N) -> NCC(O)OC(F)(F)F + CN(C)CC=O
Broken: C-C in CN(C)CC(=O)CC(O)OC(F)(F)F 87.5, N-H in ammonia (N) 107.2
Formed: C-N in NCC(O)OC(F)(F)F 89.0, C-H in CN(C)CC=O 87.7
ΔH = 194.7 - 176.7 = 18.0 kcal/mol